Bond lengths and angles of CC#C[C@H](C=O)/C=C/P(C)C (calculated, isolated molecules, atoms numbered as in the SMILES, hydrogens last):

{"bond": "C1-C2", "length_angstrom": 1.459}
{"bond": "C2#C3", "length_angstrom": 1.206}
{"bond": "C3-C4", "length_angstrom": 1.459}
{"bond": "C4-C5", "length_angstrom": 1.527}
{"bond": "C5=O6", "length_angstrom": 1.203}
{"bond": "C4-C7", "length_angstrom": 1.512}
{"bond": "C7=C8", "length_angstrom": 1.334}
{"bond": "C8-P9", "length_angstrom": 1.815}
{"bond": "P9-C10", "length_angstrom": 1.839}
{"bond": "P9-C11", "length_angstrom": 1.840}

{"angle": "C1-C2-C3", "value_degrees": 179.1}
{"angle": "C2-C3-C4", "value_degrees": 177.2}
{"angle": "C3-C4-C5", "value_degrees": 109.4}
{"angle": "C3-C4-C7", "value_degrees": 114.0}
{"angle": "C5-C4-C7", "value_degrees": 106.8}
{"angle": "C4-C5-O6", "value_degrees": 123.5}
{"angle": "C4-C7-C8", "value_degrees": 125.4}
{"angle": "C7-C8-P9", "value_degrees": 121.4}
{"angle": "C8-P9-C10", "value_degrees": 98.7}
{"angle": "C8-P9-C11", "value_degrees": 98.8}
{"angle": "C10-P9-C11", "value_degrees": 98.4}